Calculated geometry and vibrations of CN(CC1CCCC1)[C@@H]1NCC[C@H]1C[C@@H]1CC[C@@H]2CCCC[C@@H]21, C21H38N2 (isolated molecules, Å, at the energy minimum)

Vibrational wavenumbers, cm⁻¹: 14, 28, 36, 38, 55, 62, 73, 98, 121, 130, 147, 178, 189, 196, 225, 241, 250, 274, 294, 307, 325, 363, 371, 390, 421, 431, 449, 457, 484, 520, 557, 576, 591, 606, 615, 652, 668, 718, 785, 805, 821, 824, 830, 842, 852, 862, 870, 876, 886, 890, 901, 914, 920, 923, 930, 944, 967, 971, 985, 995, 998, 1014, 1020, 1028, 1036, 1042, 1048, 1060, 1061, 1064, 1075, 1090, 1114, 1116, 1118, 1133, 1136, 1152, 1155, 1165, 1166, 1191, 1199, 1211, 1223, 1229, 1230, 1240, 1244, 1247, 1258, 1261, 1277, 1279, 1287, 1293, 1296, 1297, 1309, 1312, 1316, 1325, 1328, 1332, 1339, 1346, 1350, 1354, 1356, 1356, 1362, 1370, 1373, 1376, 1384, 1388, 1399, 1402, 1406, 1414, 1418, 1452, 1458, 1486, 1487, 1490, 1492, 1494, 1495, 1496, 1498, 1499, 1501, 1506, 1506, 1518, 1518, 1521, 1523, 2924, 2930, 2936, 2991, 3004, 3007, 3009, 3012, 3016, 3020, 3024, 3029, 3030, 3031, 3035, 3038, 3042, 3049, 3052, 3054, 3055, 3060, 3069, 3072, 3072, 3077, 3078, 3081, 3085, 3093, 3093, 3095, 3101, 3102, 3107, 3110, 3126, 3572
Zero-point energy: 15.518 eV
Entropy at 298.15 K (vibrations below 60 cm^-1 counted as 60): 654.6 J/(mol K)
Rotational constants (GHz): 0.351, 0.145, 0.119

61
CN(CC1CCCC1)[C@@H]1NCC[C@H]1C[C@@H]1CC[C@@H]2CCCC[C@@H]21 C21H38N2
C -0.887 -0.262 2.554
H -2.164 4.213 -2.998
H 3.020 -2.908 -0.632
H -2.177 -2.417 0.458
H -0.294 -0.619 -4.086
H 3.735 0.190 1.773
H -2.635 2.429 -4.817
H -0.206 -1.285 -1.810
H 1.326 -0.138 1.535
C 2.914 -2.136 0.129
H -3.212 -1.001 0.652
C -1.850 1.599 -2.141
N -2.162 -0.590 3.150
C -1.613 1.035 -3.549
H 1.827 0.331 3.148
C -0.742 3.293 -4.322
H 4.952 -2.382 0.762
C 3.919 -0.875 1.932
C 0.286 -1.110 4.505
C -1.340 0.685 0.226
H 1.202 -1.600 4.827
H 0.264 -0.103 4.954
C -1.506 0.393 -1.257
C -1.124 3.872 -2.966
C -0.971 2.821 -1.871
H 1.238 -2.855 1.381
H 4.706 -0.882 -0.124
H -1.220 3.246 -0.898
H -0.844 4.047 -5.104
H 2.289 -1.344 -0.291
H 2.807 -3.583 1.713
H -0.485 1.354 0.364
H 4.740 -0.950 2.642
N 0.244 -1.071 3.054
H -0.251 -1.104 0.678
H -0.676 0.806 2.728
H -3.634 -2.041 2.752
H -2.145 -0.611 4.158
C -2.588 -1.839 2.528
H 0.314 3.006 -4.302
H -2.220 1.211 0.610
C 4.251 -1.562 0.595
H 0.649 0.197 -1.440
H -0.545 -1.690 4.901
C -0.247 -0.202 -1.922
C 1.498 -0.529 2.541
H 0.553 0.851 -3.657
H 2.790 -1.984 3.446
H -2.419 0.323 -3.752
H -0.510 4.744 -2.738
C -2.343 -1.523 1.056
C 2.307 -2.653 1.432
H -1.986 -2.699 2.844
C -0.308 0.231 -3.404
H 0.080 2.519 -1.820
H -1.284 1.628 -5.596
H -2.896 1.893 -2.013
C -1.609 2.084 -4.657
H -2.323 -0.326 -1.379
C 2.627 -1.554 2.457
C -1.123 -0.573 1.060